Calculated bond lengths and angles of C[C@@H](F)CN (isolated molecules, atoms numbered as in the SMILES, hydrogens last)

{"bond": "C1-C2", "length_angstrom": 1.506}
{"bond": "C2-F3", "length_angstrom": 1.403}
{"bond": "C2-C4", "length_angstrom": 1.508}
{"bond": "C4-N5", "length_angstrom": 1.457}

{"angle": "C1-C2-F3", "value_degrees": 108.3}
{"angle": "C1-C2-C4", "value_degrees": 113.7}
{"angle": "F3-C2-C4", "value_degrees": 107.3}
{"angle": "C2-C4-N5", "value_degrees": 109.7}